Calculated enthalpies of homolysis of OCC1CC(Br)CO1 (isolated molecules, 298.15 K, machine-learned potential, ±0.5 kcal/mol)

| bond | radicals formed | enthalpy of homolysis (kcal/mol) |
| --- | --- | --- |
| C-Br | OCC1C[CH]CO1 + [Br] (bromine atom) | 69.2 |
| C-C | [CH2]O + BrC1C[CH]OC1 | 85.5 |
| C-H | OCC1CC(Br)[CH]O1 + [H] (hydrogen atom) | 89.3 |
| C-H | OC[C]1CC(Br)CO1 + [H] (hydrogen atom) | 94.4 |
| C-H | O[CH]C1CC(Br)CO1 + [H] (hydrogen atom) | 95.9 |
| C-H | OCC1[CH]C(Br)CO1 + [H] (hydrogen atom) | 96.6 |
| C-O | [OH] (hydroxyl radical) + [CH2]C1CC(Br)CO1 | 96.8 |
| C-H | OCC1C[C](Br)CO1 + [H] (hydrogen atom) | 97.8 |
| O-H | [O]CC1CC(Br)CO1 + [H] (hydrogen atom) | 107.0 |